Computed reaction energies (isolated molecules, 298.15 K, ±2 kJ/mol)

| reaction | type | heat of reaction (kJ/mol) | Gibbs energy of reaction (kJ/mol) | log10 K |
| --- | --- | --- | --- | --- |
| CCC(Br)C(=O)O + chlorine (ClCl) = CC(Cl)C(Br)C(=O)O + hydrogen chloride (Cl) | chlorination of a saturated carbon | -123 | -120 | 21.0 |
| CCC(Br)C(=O)O = CC=CC(=O)O + hydrogen bromide (Br) | loss of hydrogen bromide | 47 | 2 | -0.4 |
| CCC(Br)C(=O)O + hydrogen chloride (Cl) = CCC(Cl)C(=O)O + hydrogen bromide (Br) | exchange of bromine for chlorine | 11 | 11 | -1.9 |
| CCC(Br)C(=O)O = CCCBr + carbon dioxide (O=C=O) | loss of carbon dioxide | -37 | -82 | 14.3 |